**Calculated bond strengths (gas phase, 298.15 K, machine-learned potential, ±2 kJ/mol)**

CC(C)CCCCCS

bond: radicals formed | bond dissociation enthalpy (kJ/mol)
C-C: methyl radical, [CH3] + C[CH]CCCCCS | 367.9
C-C: isopropyl radical, C[CH]C + [CH2]CCCCS | 364.0
C-C: [CH2]C(C)C + [CH2]CCCS | 370.1
C-C: [CH2]CC(C)C + [CH2]CCS | 370.2
C-C: [CH2]CCC(C)C + [CH2]CS | 368.2
C-C: [CH2]CCCC(C)C + [CH2]S | 347.2
C-S: [CH2]CCCCC(C)C + sulfanyl radical, [SH] | 311.9
C-H: [CH2]C(C)CCCCCS + hydrogen atom, [H] | 425.7
C-H: C[C](C)CCCCCS + hydrogen atom, [H] | 404.0
C-H: CC(C)[CH]CCCCS + hydrogen atom, [H] | 413.3
C-H: CC(C)C[CH]CCCS + hydrogen atom, [H] | 409.6
C-H: CC(C)CC[CH]CCS + hydrogen atom, [H] | 412.7
C-H: CC(C)CCC[CH]CS + hydrogen atom, [H] | 408.0
C-H: CC(C)CCCC[CH]S + hydrogen atom, [H] | 391.8
S-H: CC(C)CCCCC[S] + hydrogen atom, [H] | 362.4

CCCCCCCS

C-C: methyl radical, [CH3] + [CH2]CCCCCS | 373.8
C-C: ethyl radical, [CH2]C + [CH2]CCCCS | 369.5
C-C: [CH2]CC + [CH2]CCCS | 370.7
C-C: [CH2]CCC + [CH2]CCS | 370.5
C-C: [CH2]CCCC + [CH2]CS | 368.0
C-C: [CH2]CCCCC + [CH2]S | 347.3
C-S: [CH2]CCCCCC + sulfanyl radical, [SH] | 312.6
C-H: [CH2]CCCCCCS + hydrogen atom, [H] | 423.9
C-H: C[CH]CCCCCS + hydrogen atom, [H] | 412.8
C-H: CC[CH]CCCCS + hydrogen atom, [H] | 414.9
C-H: CCC[CH]CCCS + hydrogen atom, [H] | 413.3
C-H: CCCC[CH]CCS + hydrogen atom, [H] | 415.3
C-H: CCCCC[CH]CS + hydrogen atom, [H] | 411.3
C-H: CCCCCC[CH]S + hydrogen atom, [H] | 391.8
S-H: CCCCCCC[S] + hydrogen atom, [H] | 362.4

COCCCCCBr

C-O: methyl radical, [CH3] + [O]CCCCCBr | 349.9
C-O: methoxy radical, C[O] + [CH2]CCCCBr | 359.6
C-C: [CH2]OC + [CH2]CCCBr | 361.3
C-C: [CH2]COC + [CH2]CCBr | 377.0
C-C: [CH2]CCOC + [CH2]CBr | 365.3
C-C: [CH2]CCCOC + [CH2]Br | 375.6
C-Br: [CH2]CCCCOC + bromine atom, [Br] | 298.6
C-H: [CH2]OCCCCCBr + hydrogen atom, [H] | 401.6
C-H: CO[CH]CCCCBr + hydrogen atom, [H] | 397.5
C-H: COC[CH]CCCBr + hydrogen atom, [H] | 415.6
C-H: COCC[CH]CCBr + hydrogen atom, [H] | 412.1
C-H: COCCC[CH]CBr + hydrogen atom, [H] | 400.1
C-H: COCCCC[CH]Br + hydrogen atom, [H] | 413.3

COCCCCCC#N

C-O: methyl radical, [CH3] + N#CCCCCC[O] | 350.7
C-O: methoxy radical, C[O] + [CH2]CCCCC#N | 360.9
C-C: [CH2]OC + [CH2]CCCC#N | 362.5
C-C: [CH2]COC + [CH2]CCC#N | 378.8
C-C: [CH2]CCOC + [CH2]CC#N | 381.2
C-C: [CH2]CCCOC + [CH2]C#N | 350.2
C-C: [CH2]CCCCOC + [C]#N | 509.2
C-H: [CH2]OCCCCCC#N + hydrogen atom, [H] | 403.2
C-H: CO[CH]CCCCC#N + hydrogen atom, [H] | 396.8
C-H: COC[CH]CCCC#N + hydrogen atom, [H] | 413.9
C-H: COCC[CH]CCC#N + hydrogen atom, [H] | 415.0
C-H: COCCC[CH]CC#N + hydrogen atom, [H] | 417.7
C-H: COCCCC[CH]C#N + hydrogen atom, [H] | 389.5

COCCCCCC=O

C-O: methyl radical, [CH3] + [O]CCCCCC=O | 347.1
C-O: methoxy radical, C[O] + [CH2]CCCCC=O | 358.9
C-C: [CH2]OC + [CH2]CCCC=O | 361.4
C-C: [CH2]COC + [CH2]CCC=O | 374.9
C-C: [CH2]CCOC + [CH2]CC=O | 371.5
C-C: [CH2]CCCOC + [CH2]C=O | 344.6
C-C: [CH2]CCCCOC + formyl radical, [CH]=O | 349.3
C-H: [CH2]OCCCCCC=O + hydrogen atom, [H] | 404.2
C-H: CO[CH]CCCCC=O + hydrogen atom, [H] | 398.6
C-H: COC[CH]CCCC=O + hydrogen atom, [H] | 415.7
C-H: COCC[CH]CCC=O + hydrogen atom, [H] | 414.6
C-H: COCCC[CH]CC=O + hydrogen atom, [H] | 413.8
C-H: COCCCC[CH]C=O + hydrogen atom, [H] | 375.0
C-H: COCCCCC[C]=O + hydrogen atom, [H] | 372.6

COCCCCCOC

C-O: methyl radical, [CH3] + COCCCCC[O] | 349.5
C-O: methoxy radical, C[O] + [CH2]CCCCOC | 359.8
C-C: [CH2]OC + [CH2]CCCOC | 362.0
C-C: [CH2]COC + [CH2]CCOC | 376.7
C-H: [CH2]OCCCCCOC + hydrogen atom, [H] | 401.7
C-H: CO[CH]CCCCOC + hydrogen atom, [H] | 398.4
C-H: COC[CH]CCCOC + hydrogen atom, [H] | 419.4
C-H: COCC[CH]CCOC + hydrogen atom, [H] | 416.6

CSCCCCCBr

C-S: methyl radical, [CH3] + [S]CCCCCBr | 305.5
C-S: C[S] + [CH2]CCCCBr | 304.2
C-C: [CH2]SC + [CH2]CCCBr | 340.0
C-C: [CH2]CSC + [CH2]CCBr | 369.4
C-C: [CH2]CCSC + [CH2]CBr | 364.4
C-C: [CH2]CCCSC + [CH2]Br | 375.9
C-Br: [CH2]CCCCSC + bromine atom, [Br] | 298.8
C-H: [CH2]SCCCCCBr + hydrogen atom, [H] | 390.5
C-H: CS[CH]CCCCBr + hydrogen atom, [H] | 387.0
C-H: CSC[CH]CCCBr + hydrogen atom, [H] | 405.3
C-H: CSCC[CH]CCBr + hydrogen atom, [H] | 415.2
C-H: CSCCC[CH]CBr + hydrogen atom, [H] | 401.2
C-H: CSCCCC[CH]Br + hydrogen atom, [H] | 413.1

CSCCCCCC#N

C-S: methyl radical, [CH3] + N#CCCCCC[S] | 305.7
C-S: C[S] + [CH2]CCCCC#N | 304.5
C-C: [CH2]SC + [CH2]CCCC#N | 340.2
C-C: [CH2]CSC + [CH2]CCC#N | 370.2
C-C: [CH2]CCSC + [CH2]CC#N | 379.3
C-C: [CH2]CCCSC + [CH2]C#N | 349.5
C-C: [CH2]CCCCSC + [C]#N | 508.4
C-H: [CH2]SCCCCCC#N + hydrogen atom, [H] | 391.0
C-H: CS[CH]CCCCC#N + hydrogen atom, [H] | 386.7
C-H: CSC[CH]CCCC#N + hydrogen atom, [H] | 408.5
C-H: CSCC[CH]CCC#N + hydrogen atom, [H] | 415.7
C-H: CSCCC[CH]CC#N + hydrogen atom, [H] | 420.0
C-H: CSCCCC[CH]C#N + hydrogen atom, [H] | 390.5